## Bond dissociation enthalpy by substituent, calculated (isolated molecules, 298.15 K, machine-learned potential, ±0.5 kcal/mol)

substituent,molecule,product,bond dissociation enthalpy (kcal/mol)
tert-butyl,CC(C)(C)COC(=O)CC#N,CC(C)(C)C[O] + N#CC[C]=O,101.1
formyl,N#CCC(=O)OCC=O,N#CC[C]=O + [O]CC=O,100.8
ethynyl,C#CCOC(=O)CC#N,C#CC[O] + N#CC[C]=O,100.4
trifluoromethyl,N#CCC(=O)OCC(F)(F)F,N#CC[C]=O + [O]CC(F)(F)F,99.6
hydroxy,N#CCC(=O)OCO,N#CC[C]=O + [O]CO,99.5
methyl,CCOC(=O)CC#N,CC[O] + N#CC[C]=O,101.4
methoxycarbonyl,COC(=O)COC(=O)CC#N,COC(=O)C[O] + N#CC[C]=O,102.8
aminomethyl,N#CCC(=O)OCCN,N#CC[C]=O + NCC[O],101.7
amino,N#CCC(=O)OCN,N#CC[C]=O + NC[O],100.7
cyclopropyl,N#CCC(=O)OCC1CC1,N#CC[C]=O + [O]CC1CC1,101.1
phenyl,N#CCC(=O)OCc1ccccc1,N#CC[C]=O + [O]Cc1ccccc1,101.2
bromo,N#CCC(=O)OCBr,N#CC[C]=O + [O]CBr,96.3

substituent,molecule,product,bond dissociation enthalpy (kcal/mol)
dimethylamino,CN(C)COc1cccc(S)c1,CN(C)COc1[c]c(S)ccc1 + [H],112.5
methoxycarbonyl,COC(=O)COc1cccc(S)c1,COC(=O)COc1[c]c(S)ccc1 + [H],112.6
cyano,N#CCOc1cccc(S)c1,N#CCOc1[c]c(S)ccc1 + [H],112.7
ethynyl,C#CCOc1cccc(S)c1,C#CCOc1[c]c(S)ccc1 + [H],112.7
acetoxy,CC(=O)OCOc1cccc(S)c1,CC(=O)OCOc1[c]c(S)ccc1 + [H],113.7
phenyl,Sc1cccc(OCc2ccccc2)c1,Sc1[c]c(OCc2ccccc2)ccc1 + [H],112.3
methyl,CCOc1cccc(S)c1,CCOc1[c]c(S)ccc1 + [H],112.9
methoxy,COCOc1cccc(S)c1,COCOc1[c]c(S)ccc1 + [H],113.3
fluoro,FCOc1cccc(S)c1,FCOc1[c]c(S)ccc1 + [H],113.6
nitro,O=[N+]([O-])COc1cccc(S)c1,O=[N+]([O-])COc1[c]c(S)ccc1 + [H],115.2
aminomethyl,NCCOc1cccc(S)c1,NCCOc1[c]c(S)ccc1 + [H],113.4
carboxy,O=C(O)COc1cccc(S)c1,O=C(O)COc1[c]c(S)ccc1 + [H],112.4

substituent,molecule,product,bond dissociation enthalpy (kcal/mol)
formyl,N#CC(O)CC=O,N#CC([O])CC=O + [H],109.6
aminomethyl,N#CC(O)CCN,N#CC([O])CCN + [H],109.7
trimethylsilyl,C[Si](C)(C)CC(O)C#N,C[Si](C)(C)CC([O])C#N + [H],106.7
cyano,N#CCC(O)C#N,N#CCC([O])C#N + [H],110.1
dimethylphosphino,CP(C)CC(O)C#N,CP(C)CC([O])C#N + [H],109.0
4-aminophenyl,N#CC(O)Cc1ccc(N)cc1,N#CC([O])Cc1ccc(N)cc1 + [H],108.6
cyclobutyl,N#CC(O)CC1CCC1,N#CC([O])CC1CCC1 + [H],107.2
methoxymethyl,COCCC(O)C#N,COCCC([O])C#N + [H],109.2
dimethylamino,CN(C)CC(O)C#N,CN(C)CC([O])C#N + [H],104.2
acetyl,CC(=O)CC(O)C#N,CC(=O)CC([O])C#N + [H],109.6
ethyl,CCCC(O)C#N,CCCC([O])C#N + [H],107.6
isopropenyl,C=C(C)CC(O)C#N,C=C(C)CC([O])C#N + [H],108.3